# Computed bonds broken and formed (isolated molecules, 298.15 K, bond dissociation enthalpies in kcal/mol, machine-learned potential, ±0.6 kcal/mol)

C=Cc1cccc(C(=O)OCC(C)(C)C)c1 + ClCl (chlorine) → C=Cc1cccc(C(=O)OCC(C)(C)CCl)c1 + Cl (hydrogen chloride); broken C-H in C=Cc1cccc(C(=O)OCC(C)(C)C)c1 102.7, Cl-Cl in ClCl (chlorine) 57.8; formed C-Cl in C=Cc1cccc(C(=O)OCC(C)(C)CCl)c1 86.1, H-Cl in Cl (hydrogen chloride) 103.0; ΔH 160.5 - 189.1 = -28.6 kcal/mol

CC(=O)N1CCC(N(C)C)CC1 + N (ammonia) → CN (methylamine) + CN(C)C1CCN(C=O)CC1; broken C-C in CC(=O)N1CCC(N(C)C)CC1 85.9, N-H in N (ammonia) 107.2; formed C-N in CN (methylamine) 84.2, C-H in CN(C)C1CCN(C=O)CC1 94.2; ΔH 193.1 - 178.4 = 14.7 kcal/mol